# Electron affinities of radicals, calculated (gas phase, 298.15 K, machine-learned potential, ±0.02 eV)

radical: anion, electron affinity (eV)
- C#Cc1cc(C[O])no1: C#Cc1cc(C[O-])no1, 2.469
- [C]#Cc1cc(CO)no1: [C-]#Cc1cc(CO)no1, 3.840